Conformers (computed, gas phase, atoms numbered as in the SMILES, hydrogens last, from a machine-learned potential, ±0.004 eV)

**COOCO**

| conformer | shape | relative energy (eV) |
| --- | --- | --- |
| 1 | C1-O2-O3-C4 -132°; O2-O3-C4-O5 71°; O3-C4-O5-H11 -76° | 0.000 |
| 2 | C1-O2-O3-C4 124°; O2-O3-C4-O5 71°; O3-C4-O5-H11 -67° | 0.022 |
| 3 | C1-O2-O3-C4 120°; O2-O3-C4-O5 176°; O3-C4-O5-H11 -68° | 0.157 |
| 4 | C1-O2-O3-C4 128°; O2-O3-C4-O5 -178°; O3-C4-O5-H11 67° | 0.175 |

11
COOCO conformer 1, 0.000 eV
C 0.986 -1.266 0.708
O 0.784 -0.436 -0.419
O 0.493 0.882 0.135
C -0.641 1.314 -0.568
O -1.798 0.616 -0.233
H 1.806 -0.892 1.318
H 1.246 -2.237 0.294
H 0.078 -1.337 1.307
H -0.771 2.344 -0.249
H -0.437 1.256 -1.638
H -1.746 -0.244 -0.655

11
COOCO conformer 2, 0.022 eV
C 0.678 -0.683 -1.526
O 0.732 0.257 -0.471
O -0.655 0.631 -0.229
C -0.863 0.364 1.134
O -0.195 1.245 1.975
H 0.130 -1.577 -1.228
H 1.717 -0.932 -1.732
H 0.220 -0.240 -2.408
H -1.929 0.518 1.278
H -0.582 -0.673 1.336
H 0.746 1.088 1.872

11
COOCO conformer 3, 0.157 eV
C 1.652 -0.160 -0.915
O 1.043 0.413 0.225
O -0.337 0.647 -0.159
C -1.090 -0.124 0.772
O -2.424 0.122 0.508
H 1.166 -1.097 -1.188
H 2.681 -0.348 -0.617
H 1.626 0.531 -1.755
H -0.912 -1.186 0.611
H -0.789 0.167 1.780
H -2.615 1.034 0.738

11
COOCO conformer 4, 0.175 eV
C -0.869 -1.220 -1.115
O -1.035 0.066 -0.556
O -0.336 0.017 0.716
C 0.536 1.142 0.673
O 1.275 1.120 1.842
H 0.184 -1.436 -1.301
H -1.414 -1.189 -2.056
H -1.296 -1.982 -0.464
H 1.151 1.069 -0.228
H -0.044 2.061 0.667
H 1.849 0.351 1.823

**CO[SiH2]CF**

| conformer | shape | relative energy (eV) |
| --- | --- | --- |
| 1 | C1-O2-Si3-C4 -70°; O2-Si3-C4-F5 64° | 0.000 |
| 2 | C1-O2-Si3-C4 180°; O2-Si3-C4-F5 180° | 0.020 |
| 3 | C1-O2-Si3-C4 -56°; O2-Si3-C4-F5 -58° | 0.031 |
| 4 | C1-O2-Si3-C4 -74°; O2-Si3-C4-F5 178° | 0.045 |

12
CO[SiH2]CF conformer 1, 0.000 eV
C -0.228 -0.466 -1.823
O 0.809 -0.579 -0.858
Si 0.520 -0.596 0.745
C -0.054 1.085 1.366
F -1.285 1.407 0.770
H -0.997 -1.224 -1.660
H 0.213 -0.616 -2.804
H -0.691 0.519 -1.783
H 1.791 -0.922 1.411
H -0.531 -1.582 1.074
H -0.196 1.093 2.449
H 0.650 1.879 1.113

12
CO[SiH2]CF conformer 2, 0.020 eV
C -1.510 -1.430 -0.561
O -0.863 -0.182 -0.382
Si 0.616 -0.056 0.301
C 1.006 1.781 0.283
F 2.269 1.973 0.858
H -0.917 -2.092 -1.194
H -2.466 -1.248 -1.044
H -1.687 -1.921 0.397
H 1.628 -0.804 -0.474
H 0.611 -0.565 1.688
H 1.032 2.185 -0.730
H 0.282 2.360 0.858

12
CO[SiH2]CF conformer 3, 0.031 eV
C -0.148 1.852 -0.192
O 0.273 0.804 -1.047
Si -0.158 -0.750 -0.812
C 0.324 -1.372 0.899
F 1.700 -1.239 1.109
H 0.281 1.740 0.804
H -1.237 1.882 -0.111
H 0.196 2.790 -0.618
H 0.519 -1.532 -1.853
H -1.628 -0.920 -0.885
H 0.065 -2.428 1.011
H -0.188 -0.828 1.696

12
CO[SiH2]CF conformer 4, 0.045 eV
C -1.382 0.715 -1.152
O -0.851 0.980 0.135
Si 0.671 0.567 0.564
C 0.785 -1.296 0.836
F 2.110 -1.617 1.162
H -1.374 -0.354 -1.376
H -0.815 1.240 -1.923
H -2.410 1.065 -1.170
H 0.971 1.268 1.819
H 1.634 0.932 -0.495
H 0.515 -1.869 -0.054
H 0.147 -1.631 1.655

**C=CO/N=C(\C#Cc1nnon1)[Si](C)(C)CNC(C)=O**

| conformer | shape | relative energy (eV) |
| --- | --- | --- |
| 1 | C1-C2-O3-N4 179°; C2-O3-N4-C5 180°; N4-C5-Si13-C14 22°; C5-Si13-C16-N17 83°; Si13-C16-N17-C18 83° | 0.000 |
| 2 | C1-C2-O3-N4 178°; C2-O3-N4-C5 178°; N4-C5-Si13-C14 -120°; C5-Si13-C16-N17 -62°; Si13-C16-N17-C18 -93° | 0.012 |
| 3 | C1-C2-O3-N4 0°; C2-O3-N4-C5 179°; N4-C5-Si13-C14 23°; C5-Si13-C16-N17 83°; Si13-C16-N17-C18 83° | 0.027 |
| 4 | C1-C2-O3-N4 -180°; C2-O3-N4-C5 180°; N4-C5-Si13-C14 23°; C5-Si13-C16-N17 -51°; Si13-C16-N17-C18 125° | 0.040 |
| 5 | C1-C2-O3-N4 179°; C2-O3-N4-C5 179°; N4-C5-Si13-C14 -120°; C5-Si13-C16-N17 -176°; Si13-C16-N17-C18 -87° | 0.095 |

**C#C[C@@H]1CS[C@@H]2CCCC[C@@H]12**

| conformer | shape | relative energy (eV) |
| --- | --- | --- |
| 1 | S5 on C6 equatorial; C3 on C11 equatorial | 0.000 |
| 2 | differs in other angles | 0.254 |

**C#C[C@@H]1CS[C@H]2CCCC[C@H]12**

| conformer | shape | relative energy (eV) |
| --- | --- | --- |
| 1 | S5 on C6 equatorial; C3 on C11 equatorial | 0.000 |
| 2 | differs in other angles | 0.254 |

**O=CC[C@@H](CF)Cc1ccc([N+](=O)[O-])cc1**

| conformer | shape | relative energy (eV) |
| --- | --- | --- |
| 1 | O1-C2-C3-C4 -5°; C2-C3-C4-C5 163°; C3-C4-C5-F6 61°; C3-C4-C7-C8 168°; C4-C7-C8-C9 103° | 0.000 |
| 2 | O1-C2-C3-C4 4°; C2-C3-C4-C5 71°; C3-C4-C5-F6 62°; C3-C4-C7-C8 63°; C4-C7-C8-C9 69° | 0.026 |
| 3 | O1-C2-C3-C4 -4°; C2-C3-C4-C5 169°; C3-C4-C5-F6 179°; C3-C4-C7-C8 -58°; C4-C7-C8-C9 94° | 0.040 |
| 4 | O1-C2-C3-C4 3°; C2-C3-C4-C5 -65°; C3-C4-C5-F6 -169°; C3-C4-C7-C8 55°; C4-C7-C8-C9 -107° | 0.059 |
| 5 | O1-C2-C3-C4 4°; C2-C3-C4-C5 72°; C3-C4-C5-F6 -177°; C3-C4-C7-C8 64°; C4-C7-C8-C9 68° | 0.060 |